## Enthalpies of homolysis (calculated, gas phase, 298.15 K, machine-learned potential, ±2 kJ/mol)

### COc1cc(N(C)C)nc(CN)n1

bond: radicals formed; enthalpy of homolysis (kJ/mol)
- C-O: [CH3] + CN(C)c1cc([O])nc(CN)n1; 323.5
- C-O: C[O] + CN(C)c1c[c]nc(CN)n1; 440.9
- C-N: COc1c[c]nc(CN)n1 + C[N]C; 415.4
- C-N: C[N]c1cc(OC)nc(CN)n1 + [CH3]; 329.3
- C-C: COc1cc(N(C)C)n[c]n1 + [CH2]N; 392.1
- C-N: [CH2]c1nc(OC)cc(N(C)C)n1 + [NH2]; 322.5
- C-H: [CH2]Oc1cc(N(C)C)nc(CN)n1 + [H]; 412.5
- C-H: COc1[c]c(N(C)C)nc(CN)n1 + [H]; 480.8
- C-H: [CH2]N(C)c1cc(OC)nc(CN)n1 + [H]; 382.6
- C-H: COc1cc(N(C)C)nc([CH]N)n1 + [H]; 326.2
- N-H: COc1cc(N(C)C)nc(C[NH])n1 + [H]; 416.9

### N#CCC1C(=O)NC(=O)C1Cc1ccccc1

- C-C: [C]#N + [CH2]C1C(=O)NC(=O)C1Cc1ccccc1; 506.5
- C-C: [CH2]C#N + O=C1[CH]C(Cc2ccccc2)C(=O)N1; 327.4
- C-C: N#CCC1[CH]C(=O)NC1=O + [CH2]c1ccccc1; 318.1
- C-C: [CH2]C1C(=O)NC(=O)C1CC#N + [c]1ccccc1; 442.1
- C-H: N#C[CH]C1C(=O)NC(=O)C1Cc1ccccc1 + [H]; 391.7
- C-H: N#CC[C]1C(=O)NC(=O)C1Cc1ccccc1 + [H]; 388.2
- N-H: N#CCC1C(=O)[N]C(=O)C1Cc1ccccc1 + [H]; 512.8
- C-H: N#CCC1[C](Cc2ccccc2)C(=O)NC1=O + [H]; 384.2
- C-H: N#CCC1C(=O)NC(=O)C1[CH]c1ccccc1 + [H]; 378.2
- C-H: N#CCC1C(=O)NC(=O)C1Cc1[c]cccc1 + [H]; 471.7
- C-H: N#CCC1C(=O)NC(=O)C1Cc1c[c]ccc1 + [H]; 471.8
- C-H: N#CCC1C(=O)NC(=O)C1Cc1cc[c]cc1 + [H]; 472.8

### ClC1COC(C2CC2)C1

- C-Cl: [Cl] + [CH]1COC(C2CC2)C1; 348.0
- C-C: ClC1C[CH]OC1 + [CH]1CC1; 399.6
- C-H: Cl[C]1COC(C2CC2)C1 + [H]; 404.4
- C-H: ClC1[CH]OC(C2CC2)C1 + [H]; 377.0
- C-H: ClC1CO[C](C2CC2)C1 + [H]; 386.1
- C-H: ClC1COC([C]2CC2)C1 + [H]; 449.0
- C-H: ClC1COC(C2[CH]C2)C1 + [H]; 456.2
- C-H: ClC1[CH]C(C2CC2)OC1 + [H]; 409.2

### CN(C)c1ccc2cccc(C(N)=O)c2c1

- C-N: [CH3] + C[N]c1ccc2cccc(C(N)=O)c2c1; 290.2
- C-N: C[N]C + NC(=O)c1cccc2cc[c]cc12; 400.6
- C-C: CN(C)c1ccc2ccc[c]c2c1 + N[C]=O; 417.6
- C-N: CN(C)c1ccc2cccc([C]=O)c2c1 + [NH2]; 401.3
- C-H: [CH2]N(C)c1ccc2cccc(C(N)=O)c2c1 + [H]; 376.1
- C-H: CN(C)c1[c]cc2cccc(C(N)=O)c2c1 + [H]; 464.1
- C-H: CN(C)c1c[c]c2cccc(C(N)=O)c2c1 + [H]; 471.9
- C-H: CN(C)c1ccc2[c]ccc(C(N)=O)c2c1 + [H]; 472.3
- C-H: CN(C)c1ccc2c[c]cc(C(N)=O)c2c1 + [H]; 473.4
- C-H: CN(C)c1ccc2cc[c]c(C(N)=O)c2c1 + [H]; 463.8
- N-H: CN(C)c1ccc2cccc(C([NH])=O)c2c1 + [H]; 460.4
- C-H: CN(C)c1[c]c2c(C(N)=O)cccc2cc1 + [H]; 466.9